# Enthalpies of isomers of C8H14O3, calculated (gas phase, 298.15 K, ±2 kJ/mol)

isomer	enthalpy above the lowest of these (kJ/mol)
CC(=O)COCOCC1CC1	0
C#CCCOCOCCCO	93
C(OCC1CC1)OC[C@H]1CO1	121
C#CCCOCOCCOC	139